# Heats of reaction (calculated, gas phase, 298.15 K, machine-learned potential, ±4 kJ/mol)

reaction                                                                                             type                                             ΔH (kJ/mol)
C[Si](C)(C)Cc1cccc(C#N)c1 + C = C[Si](C)(C)C + Cc1cccc(C#N)c1                                        exchange of groups with methane                  12.4
C[Si](C)(C)Cc1cccc(C#N)c1 + C = C#N + Cc1cccc(C[Si](C)(C)C)c1                                        exchange of groups with methane                  40.1
C[Si](C)(C)Cc1cccc(S(C)(=O)=O)c1 + ClCl = C[Si](C)(C)C(Cl)c1cccc(S(C)(=O)=O)c1 + Cl                  chlorination of a saturated carbon               -114.8
C[Si](C)(C)Cc1cccc(S(C)(=O)=O)c1 + C = C[Si](C)(C)C + Cc1cccc(S(C)(=O)=O)c1                          exchange of groups with methane                  13.5
Cc1ccc(-c2cccc(CBr)c2)cc1 + ClCl = ClCc1ccc(-c2cccc(CBr)c2)cc1 + Cl                                  chlorination of a saturated carbon               -113.7
Cc1ccc(-c2cccc(CBr)c2)cc1 + ClCl = Cc1ccc(-c2cc(CBr)ccc2Cl)cc1 + Cl                                  chlorination of the aromatic ring                -115.3
Cc1ccc(-c2cccc(CC#N)c2)cc1 + O = Cc1ccc(-c2cccc(CC(N)=O)c2)cc1                                       addition of water to the C≡N bond                -78.2
Cc1ccc(-c2cccc(CC#N)c2)cc1 + O[N+](=O)[O-] = Cc1ccc(-c2cccc(CC#N)c2[N+](=O)[O-])cc1 + O              nitration of the aromatic ring with nitric acid  -105.7
Cc1ccc(-c2cccc(CC(F)(F)F)c2)cc1 + O[N+](=O)[O-] = Cc1ccc(-c2ccc([N+](=O)[O-])c(CC(F)(F)F)c2)cc1 + O  nitration of the aromatic ring with nitric acid  -113.1
Cc1ccc(-c2cccc(CC(F)(F)F)c2)cc1 + ClCl = FC(F)(F)Cc1cccc(-c2ccc(CCl)cc2)c1 + Cl                      chlorination of a saturated carbon               -113.6
Cc1cccc(-c2ccc(Cl)cc2)c1 + O[N+](=O)[O-] = Cc1ccc([N+](=O)[O-])c(-c2ccc(Cl)cc2)c1 + O                nitration of the aromatic ring with nitric acid  -109.9
Cc1cccc(-c2ccc(Cl)cc2)c1 + ClCl = ClCc1cccc(-c2ccc(Cl)cc2)c1 + Cl                                    chlorination of a saturated carbon               -113.6
Cc1cccc(-c2ccc(F)cc2)c1 + O[N+](=O)[O-] = Cc1cc(-c2ccc(F)cc2)ccc1[N+](=O)[O-] + O                    nitration of the aromatic ring with nitric acid  -120.4
Cc1cccc(-c2ccc(F)cc2)c1 + ClCl = Fc1ccc(-c2cccc(CCl)c2)cc1 + Cl                                      chlorination of a saturated carbon               -113.7
Cc1cccc(B(O)O)c1 + ClCl = OB(O)c1cccc(CCl)c1 + Cl                                                    chlorination of a saturated carbon               -113.6
Cc1cccc(B(O)O)c1 + ClCl = Cc1cc(Cl)cc(B(O)O)c1 + Cl                                                  chlorination of the aromatic ring                -124.3